Computed reaction enthalpies from bond strengths (isolated molecules, 298.15 K, bond dissociation enthalpies in kcal/mol, from a machine-learned potential, ±0.5 kcal/mol)

C#CCN=CCC=O + Cl -> O=CCCl + C#CCN=C; broken C-C in C#CCN=CCC=O 83.1, Cl-H in Cl 103.0; formed C-Cl in O=CCCl 74.6, C-H in C#CCN=C 97.6; ΔH 186.1 - 172.2 = 13.9 kcal/mol

C#CCN=CCNC(C)=O + N -> CC(N)=O + C#CCN=CCN; broken C-N in C#CCN=CCNC(C)=O 98.0, N-H in N 107.2; formed C-N in CC(N)=O 98.0, N-H in C#CCN=CCN 100.4; ΔH 205.2 - 198.4 = 6.8 kcal/mol

C#CCN=CCO + C -> C#CCC + N=CCO; broken C-N in C#CCN=CCO 64.6, C-H in C 104.7; formed C-C in C#CCC 78.9, N-H in N=CCO 93.5; ΔH 169.3 - 172.4 = -3.1 kcal/mol